# Geometry of C(/C=C/Oc1ccccc1)=N/c1ccncc1, C14H12N2O (calculated, isolated molecules, Å, at the energy minimum)

Rotational constants (GHz): 0.664, 0.329, 0.258

29
C(/C=C/Oc1ccccc1)=N/c1ccncc1 C14H12N2O
C 1.2954 -2.1483 -1.3214
N 0.4858 -2.1556 -2.3125
C -2.8537 -0.6168 -2.0687
C -0.4989 2.3011 2.5665
C -0.3451 0.0803 -2.8172
C 0.2124 0.0122 2.8367
H -1.2280 3.0791 2.7389
C -1.4244 0.9514 -2.8732
C -0.5545 -1.2147 -2.3470
C 0.6614 2.5809 1.8521
C -1.8492 -1.5699 -1.9752
H 2.0934 -2.8878 -1.3458
H 0.4783 -0.5237 -0.0917
H 0.8358 3.5763 1.4698
N -2.6686 0.6325 -2.5060
H 2.5096 1.7743 1.0710
C 1.6016 1.5818 1.6241
H -2.0614 -2.5686 -1.6216
C 2.1921 -1.4063 0.7852
C 1.3595 0.3107 2.1199
O 2.3101 -0.6870 1.9209
H -3.8644 -0.8712 -1.7761
H 0.0605 -0.9916 3.2063
C -0.7202 1.0196 3.0598
H -1.6194 0.8010 3.6174
H 2.9760 -2.1489 0.7190
H 0.6392 0.3950 -3.1334
H -1.2802 1.9633 -3.2305
C 1.2569 -1.2691 -0.1674